## Length of the B-C bond by substituent, computed (isolated molecules)

substituent: molecule; length of the B-C bond (Å)
carboxy: C[Si](C)(C)CBC(=O)O; 1.524
H: BC[Si](C)(C)C; 1.529
hydroxymethyl: C[Si](C)(C)CBCO; 1.530
aminomethyl: C[Si](C)(C)CBCN; 1.533
trimethylsilyl: C[Si](C)(C)BC[Si](C)(C)C; 1.534
isopropyl: CC(C)BC[Si](C)(C)C; 1.538